# Bond strengths, computed (gas phase, 298.15 K, ±1.9 kJ/mol)

## C#CCC(Cl)CC

| bond | radicals formed | bond dissociation enthalpy (kJ/mol) |
| --- | --- | --- |
| C-C | C#C[CH2] + CC[CH]Cl | 323.7 |
| C-Cl | C#CC[CH]CC + [Cl] | 360.5 |
| C-C | C#CC[CH]Cl + [CH2]C | 373.7 |
| C-H | C#C[CH]C(Cl)CC + [H] | 376.3 |
| C-C | C#CCC([CH2])Cl + [CH3] | 377.9 |
| C-H | C#CC[C](Cl)CC + [H] | 407.9 |
| C-H | C#CCC(Cl)[CH]C + [H] | 410.9 |
| C-H | C#CCC(Cl)C[CH2] + [H] | 426.0 |
| C-C | [C]#C + [CH2]C(Cl)CC | 521.6 |
| C-H | [C]#CCC(Cl)CC + [H] | 558.4 |

## C#CCC(Cl)CC#CC

| bond | radicals formed | bond dissociation enthalpy (kJ/mol) |
| --- | --- | --- |
| C-C | C#CC[CH]Cl + [CH2]C#CC | 325.2 |
| C-C | C#C[CH2] + CC#CC[CH]Cl | 325.7 |
| C-Cl | C#CC[CH]CC#CC + [Cl] | 361.2 |
| C-H | C#CCC(Cl)[CH]C#CC + [H] | 375.0 |
| C-H | C#C[CH]C(Cl)CC#CC + [H] | 376.2 |
| C-H | C#CCC(Cl)CC#C[CH2] + [H] | 381.4 |
| C-H | C#CC[C](Cl)CC#CC + [H] | 410.3 |
| C-C | C#CCC([CH2])Cl + [C]#CC | 519.4 |
| C-C | [C]#C + [CH2]C(Cl)CC#CC | 521.1 |
| C-C | [C]#CCC(Cl)CC#C + [CH3] | 527.0 |
| C-H | [C]#CCC(Cl)CC#CC + [H] | 558.2 |

## C#CCC(Cl)P(C)C

| bond | radicals formed | bond dissociation enthalpy (kJ/mol) |
| --- | --- | --- |
| C-P | C#CC[CH]Cl + C[P]C | 295.5 |
| C-C | C#C[CH2] + CP(C)[CH]Cl | 303.0 |
| C-P | C#CCC(Cl)[P]C + [CH3] | 312.7 |
| C-Cl | C#CC[CH]P(C)C + [Cl] | 336.9 |
| C-H | C#C[CH]C(Cl)P(C)C + [H] | 368.8 |
| C-H | C#CC[C](Cl)P(C)C + [H] | 392.8 |
| C-H | C#CCC(Cl)P([CH2])C + [H] | 412.6 |
| C-C | [C]#C + [CH2]C(Cl)P(C)C | 516.6 |
| C-H | [C]#CCC(Cl)P(C)C + [H] | 558.6 |

## C#CCC(F)Cl

| bond | radicals formed | bond dissociation enthalpy (kJ/mol) |
| --- | --- | --- |
| C-C | C#C[CH2] + F[CH]Cl | 332.9 |
| C-Cl | C#CC[CH]F + [Cl] | 357.6 |
| C-H | C#C[CH]C(F)Cl + [H] | 377.4 |
| C-H | C#CC[C](F)Cl + [H] | 415.4 |
| C-F | C#CC[CH]Cl + [F] | 467.3 |
| C-C | [C]#C + [CH2]C(F)Cl | 519.9 |
| C-H | [C]#CCC(F)Cl + [H] | 559.7 |